Electron affinities of radicals, computed (isolated molecules, 298.15 K, ±0.02 eV)

{"radical": "[NH]CC1CCCC(CO)C1", "anion": "[NH-]CC1CCCC(CO)C1", "electron_affinity_ev": 1.113}
{"radical": "CC1CCCC[C]1C(N)=O", "anion": "CC1CCCC[C-]1C(N)=O", "electron_affinity_ev": 1.362}
{"radical": "CS(=O)(=O)[C]1CCOCN1", "anion": "CS(=O)(=O)[C-]1CCOCN1", "electron_affinity_ev": 1.572}
{"radical": "CC(C)NC(=O)N[CH]C#N", "anion": "CC(C)NC(=O)N[CH-]C#N", "electron_affinity_ev": 1.934}
{"radical": "NCC1CCCC(C[O])C1", "anion": "NCC1CCCC(C[O-])C1", "electron_affinity_ev": 1.969}
{"radical": "C[N]c1[nH]nnc1Cl", "anion": "C[N-]c1[nH]nnc1Cl", "electron_affinity_ev": 2.131}
{"radical": "CN(C)CC([O])CN", "anion": "CN(C)CC([O-])CN", "electron_affinity_ev": 2.154}
{"radical": "phenoxy radical ([O]c1ccccc1)", "anion": "phenoxide ([O-]c1ccccc1)", "electron_affinity_ev": 2.257}
{"radical": "[CH2]S(=O)CC(=O)OC(C)CO", "anion": "[CH2-]S(=O)CC(=O)OC(C)CO", "electron_affinity_ev": 2.371}
{"radical": "[CH2]S(=O)(=O)C1CCOCN1", "anion": "[CH2-]S(=O)(=O)C1CCOCN1", "electron_affinity_ev": 2.376}
{"radical": "O=C[C](O)C(=O)OCCc1ccccc1", "anion": "O=C[C-](O)C(=O)OCCc1ccccc1", "electron_affinity_ev": 2.433}
{"radical": "CS(=O)(=O)[CH]C(O)Cc1ccccc1", "anion": "CS(=O)(=O)[CH-]C(O)Cc1ccccc1", "electron_affinity_ev": 2.437}
{"radical": "[CH2]S(=O)(=O)CC(O)Cc1ccccc1", "anion": "[CH2-]S(=O)(=O)CC(O)Cc1ccccc1", "electron_affinity_ev": 2.584}
{"radical": "CC(C[O])OC(=O)CS(C)=O", "anion": "CC(C[O-])OC(=O)CS(C)=O", "electron_affinity_ev": 2.714}
{"radical": "CNC1=C(Cl)N=N[N]1", "anion": "CNc1[n-]nnc1Cl", "electron_affinity_ev": 2.777}
{"radical": "CC1CCCCC1C([NH])=O", "anion": "CC1CCCCC1C([NH-])=O", "electron_affinity_ev": 2.908}
{"radical": "[O]C(C=O)C(=O)OCCc1ccccc1", "anion": "O=CC([O-])C(=O)OCCc1ccccc1", "electron_affinity_ev": 2.914}
{"radical": "CC(CO)OC(=O)[CH]S(C)=O", "anion": "CC(CO)OC(=O)[CH-]S(C)=O", "electron_affinity_ev": 2.929}
{"radical": "C#Cc1ccc([N]C(N)=O)cc1C(O)Sc1ccnnn1", "anion": "C#Cc1ccc([N-]C(N)=O)cc1C(O)Sc1ccnnn1", "electron_affinity_ev": 2.967}
{"radical": "CC(C)[N]C(=O)NCC#N", "anion": "CC(C)[N-]C(=O)NCC#N", "electron_affinity_ev": 2.971}
{"radical": "CS(=O)(=O)CC([O])Cc1ccccc1", "anion": "CS(=O)(=O)CC([O-])Cc1ccccc1", "electron_affinity_ev": 3.023}
{"radical": "CC(C)NC(=O)[N]CC#N", "anion": "CC(C)NC(=O)[N-]CC#N", "electron_affinity_ev": 3.051}
{"radical": "C#Cc1ccc2cccc(C([NH])=O)c2c1", "anion": "C#Cc1ccc2cccc(C([NH-])=O)c2c1", "electron_affinity_ev": 3.206}
{"radical": "C#Cc1ccc(NC([NH])=O)cc1C(O)Sc1ccnnn1", "anion": "C#Cc1ccc(NC([NH-])=O)cc1C(O)Sc1ccnnn1", "electron_affinity_ev": 3.285}
{"radical": "[C]#Cc1ccc2cccc(C(N)=O)c2c1", "anion": "[C-]#Cc1ccc2cccc(C(N)=O)c2c1", "electron_affinity_ev": 3.459}
{"radical": "[C]#Cc1ccc(NC(N)=O)cc1C(O)Sc1ccnnn1", "anion": "[C-]#Cc1ccc(NC(N)=O)cc1C(O)Sc1ccnnn1", "electron_affinity_ev": 3.669}